**Computed acidities (isolated molecules, 298.15 K, ±2 kJ/mol)**

NCC(C=O)C=CC1CC1

{"ion_formed": "NC[C-](C=O)C=CC1CC1", "atom": "C", "deprotonation_enthalpy_kj_per_mol": 1454.8}
{"ion_formed": "[NH-]CC(C=O)C=CC1CC1", "atom": "N", "deprotonation_enthalpy_kj_per_mol": 1614.5}

NCC=CC(C=O)B(O)O

{"ion_formed": "NCC=C[C-](C=O)B(O)O", "atom": "C", "deprotonation_enthalpy_kj_per_mol": 1374.7}
{"ion_formed": "NCC=CC(C=O)B([O-])O", "atom": "O", "deprotonation_enthalpy_kj_per_mol": 1460.3}
{"ion_formed": "[NH-]CC=CC(C=O)B(O)O", "atom": "N", "deprotonation_enthalpy_kj_per_mol": 1603.5}

NCC=CC(C=O)c1ccc([N+](=O)[O-])cc1

{"ion_formed": "NCC=C[C-](C=O)c1ccc([N+](=O)[O-])cc1", "atom": "C", "deprotonation_enthalpy_kj_per_mol": 1359.0}
{"ion_formed": "[NH-]CC=CC(C=O)c1ccc([N+](=O)[O-])cc1", "atom": "N", "deprotonation_enthalpy_kj_per_mol": 1566.8}

NCC=CC([SiH3])C=O

{"ion_formed": "NCC=C[C-]([SiH3])C=O", "atom": "C", "deprotonation_enthalpy_kj_per_mol": 1422.7}
{"ion_formed": "[NH-]CC=CC([SiH3])C=O", "atom": "N", "deprotonation_enthalpy_kj_per_mol": 1623.7}

Nc1ccc(C=CCC=O)cc1

{"ion_formed": "Nc1ccc(C=C[CH-]C=O)cc1", "atom": "C", "deprotonation_enthalpy_kj_per_mol": 1443.6}
{"ion_formed": "[NH-]c1ccc(C=CCC=O)cc1", "atom": "N", "deprotonation_enthalpy_kj_per_mol": 1487.3}

O=CC(C=CBr)c1ccco1

{"ion_formed": "O=C[C-](C=CBr)c1ccco1", "atom": "C", "deprotonation_enthalpy_kj_per_mol": 1386.9}

O=CC(C=CC(F)(F)F)B(O)O

{"ion_formed": "O=C[C-](C=CC(F)(F)F)B(O)O", "atom": "C", "deprotonation_enthalpy_kj_per_mol": 1341.8}
{"ion_formed": "O=CC(C=CC(F)(F)F)B([O-])O", "atom": "O", "deprotonation_enthalpy_kj_per_mol": 1420.4}

O=CC(C=CC(F)(F)F)C1CCC1

{"ion_formed": "O=C[C-](C=CC(F)(F)F)C1CCC1", "atom": "C", "deprotonation_enthalpy_kj_per_mol": 1404.5}